Proton affinities of CN(C)C[N+](=O)[O-], computed (isolated molecules, 298.15 K, from a machine-learned potential, ±1.8 kJ/mol)

| ion formed | atom | proton affinity (kJ/mol) |
| --- | --- | --- |
| C[NH+](C)C[N+](=O)[O-] | N | 876.2 |